Conformers, computed (isolated molecules, atoms numbered as in the SMILES, hydrogens last, machine-learned potential, ±0.1 kcal/mol)

COC(=O)C1(NN)CCC1

{"conformer": "1", "shape": "C1-O2-C3-O4 1°; O2-C3-C5-N6 -166°; C3-C5-N6-N7 61°; C5-N6-N7-H15 -86°", "energy_above_the_lowest_kcal_per_mol": 0.00}
{"conformer": "2", "shape": "C1-O2-C3-O4 0°; O2-C3-C5-N6 -21°; C3-C5-N6-N7 -59°; C5-N6-N7-H15 89°", "energy_above_the_lowest_kcal_per_mol": 1.17}
{"conformer": "3", "shape": "C1-O2-C3-O4 -1°; O2-C3-C5-N6 104°; C3-C5-N6-N7 -61°; C5-N6-N7-H15 -86°", "energy_above_the_lowest_kcal_per_mol": 3.14}
{"conformer": "4", "shape": "C1-O2-C3-O4 -1°; O2-C3-C5-N6 7°; C3-C5-N6-N7 72°; C5-N6-N7-H15 -84°", "energy_above_the_lowest_kcal_per_mol": 3.84}
{"conformer": "5", "shape": "C1-O2-C3-O4 2°; O2-C3-C5-N6 87°; C3-C5-N6-N7 70°; C5-N6-N7-H15 -88°", "energy_above_the_lowest_kcal_per_mol": 4.20}

O[C@@H](c1cccc(OCC2CCC2)n1)C1CCNCC1

{"conformer": "1", "shape": "H21-O1-C2-C3 -14°; O1-C2-C3-C4 -166°; C6-C7-O8-C9 -178°; C7-O8-C9-C10 180°; O8-C9-C10-C11 175°; C2 on C15 equatorial; hydrogen bond O1-H···N14 1.97 Å", "energy_above_the_lowest_kcal_per_mol": 0.00}
{"conformer": "2", "shape": "H21-O1-C2-C3 -10°; O1-C2-C3-C4 -166°; C6-C7-O8-C9 -177°; C7-O8-C9-C10 -94°; O8-C9-C10-C11 -57°; C2 on C15 equatorial; hydrogen bond O1-H···N14 1.95 Å", "energy_above_the_lowest_kcal_per_mol": 0.61}
{"conformer": "3", "shape": "H21-O1-C2-C3 67°; O1-C2-C3-C4 15°; C6-C7-O8-C9 -178°; C7-O8-C9-C10 80°; O8-C9-C10-C11 167°; C2 on C15 equatorial", "energy_above_the_lowest_kcal_per_mol": 2.03}
{"conformer": "4", "shape": "H21-O1-C2-C3 -176°; O1-C2-C3-C4 29°; C6-C7-O8-C9 -179°; C7-O8-C9-C10 -82°; O8-C9-C10-C11 -67°; C2 on C15 equatorial", "energy_above_the_lowest_kcal_per_mol": 3.17}
{"conformer": "5", "shape": "H21-O1-C2-C3 -178°; O1-C2-C3-C4 24°; C6-C7-O8-C9 -178°; C7-O8-C9-C10 80°; O8-C9-C10-C11 168°; C2 on C15 equatorial", "energy_above_the_lowest_kcal_per_mol": 3.35}

C=C(C)/C=C/C=C\S

{"conformer": "1", "shape": "C1-C2-C4-C5 180°; C4-C5-C6-C7 180°; C6-C7-S8-H18 179°", "energy_above_the_lowest_kcal_per_mol": 0.00}
{"conformer": "2", "shape": "C1-C2-C4-C5 -179°; C4-C5-C6-C7 -176°; C6-C7-S8-H18 8°", "energy_above_the_lowest_kcal_per_mol": 0.62}
{"conformer": "3", "shape": "C1-C2-C4-C5 33°; C4-C5-C6-C7 -179°; C6-C7-S8-H18 -177°", "energy_above_the_lowest_kcal_per_mol": 3.27}
{"conformer": "4", "shape": "C1-C2-C4-C5 179°; C4-C5-C6-C7 -42°; C6-C7-S8-H18 -7°", "energy_above_the_lowest_kcal_per_mol": 3.33}
{"conformer": "5", "shape": "C1-C2-C4-C5 33°; C4-C5-C6-C7 -178°; C6-C7-S8-H18 3°", "energy_above_the_lowest_kcal_per_mol": 3.76}

C=C(C)/C=C\C=C/S

{"conformer": "1", "shape": "C1-C2-C4-C5 -180°; C4-C5-C6-C7 180°; C6-C7-S8-H18 180°", "energy_above_the_lowest_kcal_per_mol": 0.00}
{"conformer": "2", "shape": "C1-C2-C4-C5 -43°; C4-C5-C6-C7 170°; C6-C7-S8-H18 166°", "energy_above_the_lowest_kcal_per_mol": 0.24}
{"conformer": "3", "shape": "C1-C2-C4-C5 -180°; C4-C5-C6-C7 167°; C6-C7-S8-H18 -15°", "energy_above_the_lowest_kcal_per_mol": 0.66}
{"conformer": "4", "shape": "C1-C2-C4-C5 -42°; C4-C5-C6-C7 168°; C6-C7-S8-H18 -13°", "energy_above_the_lowest_kcal_per_mol": 0.71}

C(=N/c1ccc2sccc2c1)/[C@@H]1Cc2ccccc2O1

{"conformer": "1", "shape": "C1-N2-C3-C4 -108°; N2-C1-C12-C13 -100°", "energy_above_the_lowest_kcal_per_mol": 0.00}
{"conformer": "2", "shape": "C1-N2-C3-C4 84°; N2-C1-C12-C13 -96°", "energy_above_the_lowest_kcal_per_mol": 0.28}
{"conformer": "3", "shape": "C1-N2-C3-C4 -119°; N2-C1-C12-C13 -103°", "energy_above_the_lowest_kcal_per_mol": 0.33}
{"conformer": "4", "shape": "C1-N2-C3-C4 90°; N2-C1-C12-C13 -95°", "energy_above_the_lowest_kcal_per_mol": 0.70}
{"conformer": "5", "shape": "C1-N2-C3-C4 90°; N2-C1-C12-C13 -99°", "energy_above_the_lowest_kcal_per_mol": 0.74}

C(=N\c1ccc2sccc2c1)/[C@@H]1Cc2ccccc2O1

{"conformer": "1", "shape": "C1-N2-C3-C4 134°; N2-C1-C12-C13 -30°", "energy_above_the_lowest_kcal_per_mol": 0.00}
{"conformer": "2", "shape": "C1-N2-C3-C4 136°; N2-C1-C12-C13 -28°", "energy_above_the_lowest_kcal_per_mol": 0.03}
{"conformer": "3", "shape": "C1-N2-C3-C4 -41°; N2-C1-C12-C13 -27°", "energy_above_the_lowest_kcal_per_mol": 0.22}
{"conformer": "4", "shape": "C1-N2-C3-C4 135°; N2-C1-C12-C13 -24°", "energy_above_the_lowest_kcal_per_mol": 0.62}
{"conformer": "5", "shape": "C1-N2-C3-C4 -45°; N2-C1-C12-C13 -27°", "energy_above_the_lowest_kcal_per_mol": 0.85}